Calculated reaction enthalpies from bond strengths (gas phase, 298.15 K, bond dissociation enthalpies in kcal/mol, machine-learned potential, ±0.5 kcal/mol):

CC#CCC=CBr + S → SC=CBr + CC#CC: ΔH 1.5 kcal/mol
  broken: C-C in CC#CCC=CBr 88.3, S-H in S 90.9
  formed: C-S in SC=CBr 86.9, C-H in CC#CC 90.8